# Reaction enthalpies from bond strengths (computed, gas phase, 298.15 K, bond dissociation enthalpies in kJ/mol, from a machine-learned potential, ±2 kJ/mol)

CC(=O)OCC(=O)NCC(N)=O + O → NC(=O)O + CNC(=O)COC(C)=O: ΔH -9 kJ/mol
  broken: C-C in CC(=O)OCC(=O)NCC(N)=O 344, O-H in O 496
  formed: C-O in NC(=O)O 457, C-H in CNC(=O)COC(C)=O 392

CC(=O)OCC(=O)NCC1CC1 + Cl → CC(=O)OCC(=O)Cl + NCC1CC1: ΔH 73 kJ/mol
  broken: C-N in CC(=O)OCC(=O)NCC1CC1 411, Cl-H in Cl 431
  formed: C-Cl in CC(=O)OCC(=O)Cl 352, N-H in NCC1CC1 417

CC(=O)OCC(=O)NCCO + C → CC(=O)OCC(=O)N(C)CCO + [H][H]: ΔH 82 kJ/mol
  broken: N-H in CC(=O)OCC(=O)NCCO 451, C-H in C 438
  formed: N-C in CC(=O)OCC(=O)N(C)CCO 372, H-H in [H][H] 435

CC(=O)OCC(=O)NCN(C)C + BrBr → CC(=O)OBr + CN(C)CNC(=O)CBr: ΔH 89 kJ/mol
  broken: O-C in CC(=O)OCC(=O)NCN(C)C 354, Br-Br in BrBr 192
  formed: O-Br in CC(=O)OBr 178, C-Br in CN(C)CNC(=O)CBr 279

CC(=O)OCC(=O)NCS(C)(=O)=O + C → CNC(=O)COC(C)=O + CS(C)(=O)=O: ΔH 21 kJ/mol
  broken: N-C in CC(=O)OCC(=O)NCS(C)(=O)=O 423, C-H in C 438
  formed: N-C in CNC(=O)COC(C)=O 402, C-H in CS(C)(=O)=O 438

CC(=O)OCNC(=O)CC(C)(C)C + OO → CC(=O)OCNC(=O)O + CC(C)(C)CO: ΔH -277 kJ/mol
  broken: C-C in CC(=O)OCNC(=O)CC(C)(C)C 371, O-O in OO 210
  formed: C-O in CC(=O)OCNC(=O)O 461, C-O in CC(C)(C)CO 397

CC(=O)OCNC(=O)CC(F)(F)F + Cl → FC(F)(F)CCl + CC(=O)OCNC=O: ΔH 59 kJ/mol
  broken: C-C in CC(=O)OCNC(=O)CC(F)(F)F 370, Cl-H in Cl 431
  formed: C-Cl in FC(F)(F)CCl 346, C-H in CC(=O)OCNC=O 396

CC(=O)OCNC(=O)CCO + C → CCCO + CC(=O)OCNC=O: ΔH 50 kJ/mol
  broken: C-C in CC(=O)OCNC(=O)CCO 383, C-H in C 438
  formed: C-C in CCCO 375, C-H in CC(=O)OCNC=O 396